**Electron affinities of radicals (calculated, isolated molecules, 298.15 K, machine-learned potential, ±0.02 eV)**

| radical | anion | electron affinity (eV) |
| --- | --- | --- |
| C#CCC1=N[N]C=C1 | C#CCc1cc[n-]n1 | 2.976 |
| C#CCC1=CC=N[N]1 | C#CCc1ccn[n-]1 | 2.977 |
| [C]#CCc1cc[nH]n1 | [C-]#CCc1cc[nH]n1 | 2.978 |
| C#CC1=N[N]C(c2ccc(OC)cc2)=C1 | C#Cc1cc(-c2ccc(OC)cc2)[n-]n1 | 3.022 |
| [C]#Cc1cc(-c2ccc(OC)cc2)[nH]n1 | [C-]#Cc1cc(-c2ccc(OC)cc2)[nH]n1 | 3.055 |
| [C]#Cc1cc(-c2ccccc2)[nH]n1 | [C-]#Cc1cc(-c2ccccc2)[nH]n1 | 3.113 |
| C#CC1=CC(c2ccccc2)=N[N]1 | C#Cc1cc(-c2ccccc2)n[n-]1 | 3.163 |
| C#CC1=N[N]C(c2ccccc2)=C1 | C#Cc1cc(-c2ccccc2)[n-]n1 | 3.163 |
| C#CC1=CC(c2ccc(F)cc2)=N[N]1 | C#Cc1cc(-c2ccc(F)cc2)n[n-]1 | 3.245 |
| [C]#CCc1ccn[nH]1 | [C-]#CCc1ccn[nH]1 | 3.499 |
| [C]#Cc1cc(-c2ccc(F)cc2)n[nH]1 | [C-]#Cc1cc(-c2ccc(F)cc2)n[nH]1 | 3.558 |